Calculated reaction enthalpies from bond strengths (gas phase, 298.15 K, bond dissociation enthalpies in kcal/mol, ±0.5 kcal/mol):

CC(O)(O)CN + CCl (chloromethane) -> COC(C)(O)CN + Cl (hydrogen chloride): ΔH 4.1 kcal/mol
  broken: O-H in CC(O)(O)CN 108.8, C-Cl in CCl (chloromethane) 83.6
  formed: O-C in COC(C)(O)CN 85.3, H-Cl in Cl (hydrogen chloride) 103.0

CC(=O)c1cccc(C(=O)NCC(F)(F)F)c1 + CCl (chloromethane) -> CC(=O)NCC(F)(F)F + CC(=O)c1cccc(Cl)c1: ΔH -0.1 kcal/mol
  broken: C-C in CC(=O)c1cccc(C(=O)NCC(F)(F)F)c1 102.5, C-Cl in CCl (chloromethane) 83.6
  formed: C-C in CC(=O)NCC(F)(F)F 89.7, C-Cl in CC(=O)c1cccc(Cl)c1 96.5

COC(=O)COCSC + N (ammonia) -> CON + CSCOCC=O: ΔH 62.5 kcal/mol
  broken: O-C in COC(=O)COCSC 99.2, N-H in N (ammonia) 107.2
  formed: O-N in CON 55.3, C-H in CSCOCC=O 88.6